# Effects of one substituent (calculated, gas phase, 298.15 K, ±2 kJ/mol)

## Bond dissociation enthalpy

substituent: molecule, product, bond dissociation enthalpy (kJ/mol)
benzyl: CC(=O)NCCCCc1ccccc1, CC(=O)NC[CH]CCc1ccccc1 + [H], 406
mercapto: CC(=O)NCCCS, CC(=O)NC[CH]CS + [H], 407
phosphono: CC(=O)NCCCP(=O)(O)O, CC(=O)NC[CH]CP(=O)(O)O + [H], 408
2-oxopropyl: CC(=O)CCCCNC(C)=O, CC(=O)CC[CH]CNC(C)=O + [H], 410
methylsulfonyl: CC(=O)NCCCS(C)(=O)=O, CC(=O)NC[CH]CS(C)(=O)=O + [H], 410
aminomethyl: CC(=O)NCCCCN, CC(=O)NC[CH]CCN + [H], 411
carboxy: CC(=O)NCCCC(=O)O, CC(=O)NC[CH]CC(=O)O + [H], 412
tert-butyl: CC(=O)NCCCC(C)(C)C, CC(=O)NC[CH]CC(C)(C)C + [H], 412
isopropyl: CC(=O)NCCCC(C)C, CC(=O)NC[CH]CC(C)C + [H], 413
methoxymethyl: COCCCCNC(C)=O, COCC[CH]CNC(C)=O + [H], 414
dimethylamino: CC(=O)NCCCN(C)C, CC(=O)NC[CH]CN(C)C + [H], 414
cyclopropyl: CC(=O)NCCCC1CC1, CC(=O)NC[CH]CC1CC1 + [H], 415
acetyl: CC(=O)CCCNC(C)=O, CC(=O)C[CH]CNC(C)=O + [H], 415
formyl: CC(=O)NCCCC=O, CC(=O)NC[CH]CC=O + [H], 417
trifluoromethyl: CC(=O)NCCCC(F)(F)F, CC(=O)NC[CH]CC(F)(F)F + [H], 417
methyl: CCCCNC(C)=O, CC[CH]CNC(C)=O + [H], 417
methoxycarbonyl: COC(=O)CCCNC(C)=O, COC(=O)C[CH]CNC(C)=O + [H], 418
methylsulfonyloxy: CC(=O)NCCCOS(C)(=O)=O, CC(=O)NC[CH]COS(C)(=O)=O + [H], 419
nitro: CC(=O)NCCC[N+](=O)[O-], CC(=O)NC[CH]C[N+](=O)[O-] + [H], 420
acetamido: CC(=O)NCCCNC(C)=O, CC(=O)NC[CH]CNC(C)=O + [H], 424

formyl: N#CCC(=O)Nc1cccc(C=O)c1, N#CCC(=O)Nc1[c]ccc(C=O)c1 + [H], 475
H: N#CCC(=O)Nc1ccccc1, N#CCC(=O)Nc1[c]cccc1 + [H], 475
carboxy: N#CCC(=O)Nc1cccc(C(=O)O)c1, N#CCC(=O)Nc1[c]ccc(C(=O)O)c1 + [H], 475
methylsulfonyl: CS(=O)(=O)c1cccc(NC(=O)CC#N)c1, CS(=O)(=O)c1cc[c]c(NC(=O)CC#N)c1 + [H], 475
aminomethyl: N#CCC(=O)Nc1cccc(CN)c1, N#CCC(=O)Nc1[c]ccc(CN)c1 + [H], 476
ethynyl: C#Cc1cccc(NC(=O)CC#N)c1, C#Cc1cc[c]c(NC(=O)CC#N)c1 + [H], 476
cyano: N#CCC(=O)Nc1cccc(C#N)c1, N#CCC(=O)Nc1[c]ccc(C#N)c1 + [H], 476
isopropyl: CC(C)c1cccc(NC(=O)CC#N)c1, CC(C)c1cc[c]c(NC(=O)CC#N)c1 + [H], 476
methyl: Cc1cccc(NC(=O)CC#N)c1, Cc1cc[c]c(NC(=O)CC#N)c1 + [H], 476
vinyl: C=Cc1cccc(NC(=O)CC#N)c1, C=Cc1cc[c]c(NC(=O)CC#N)c1 + [H], 476
nitro: N#CCC(=O)Nc1cccc([N+](=O)[O-])c1, N#CCC(=O)Nc1[c]ccc([N+](=O)[O-])c1 + [H], 476
trifluoromethyl: N#CCC(=O)Nc1cccc(C(F)(F)F)c1, N#CCC(=O)Nc1[c]ccc(C(F)(F)F)c1 + [H], 477
bromo: N#CCC(=O)Nc1cccc(Br)c1, N#CCC(=O)Nc1[c]ccc(Br)c1 + [H], 478
acetoxy: CC(=O)Oc1cccc(NC(=O)CC#N)c1, CC(=O)Oc1cc[c]c(NC(=O)CC#N)c1 + [H], 478
mercapto: N#CCC(=O)Nc1cccc(S)c1, N#CCC(=O)Nc1[c]ccc(S)c1 + [H], 478
methylthio: CSc1cccc(NC(=O)CC#N)c1, CSc1cc[c]c(NC(=O)CC#N)c1 + [H], 478
fluoro: N#CCC(=O)Nc1cccc(F)c1, N#CCC(=O)Nc1[c]ccc(F)c1 + [H], 479
methoxy: COc1cccc(NC(=O)CC#N)c1, COc1cc[c]c(NC(=O)CC#N)c1 + [H], 479
hydroxy: N#CCC(=O)Nc1cccc(O)c1, N#CCC(=O)Nc1[c]ccc(O)c1 + [H], 480
amino: N#CCC(=O)Nc1cccc(N)c1, N#CCC(=O)Nc1[c]ccc(N)c1 + [H], 480

## Proton affinity

substituent: molecule, product, proton affinity (kJ/mol)
nitro: C=Cc1cncc([N+](=O)[O-])c1, C=Cc1c[nH+]cc([N+](=O)[O-])c1, 885
cyano: C=Cc1cncc(C#N)c1, C=Cc1c[nH+]cc(C#N)c1, 887
trifluoromethyl: C=Cc1cncc(C(F)(F)F)c1, C=Cc1c[nH+]cc(C(F)(F)F)c1, 903
methylsulfonyl: C=Cc1cncc(S(C)(=O)=O)c1, C=Cc1c[nH+]cc(S(C)(=O)=O)c1, 906
carboxy: C=Cc1cncc(C(=O)O)c1, C=Cc1c[nH+]cc(C(=O)O)c1, 921
acetyl: C=Cc1cncc(C(C)=O)c1, C=Cc1c[nH+]cc(C(C)=O)c1, 927
carbamoyl: C=Cc1cncc(C(N)=O)c1, C=Cc1c[nH+]cc(C(N)=O)c1, 928
ethynyl: C#Cc1cncc(C=C)c1, C#Cc1c[nH+]cc(C=C)c1, 931
mercapto: C=Cc1cncc(S)c1, C=Cc1c[nH+]cc(S)c1, 933
hydroxy: C=Cc1cncc(O)c1, C=Cc1c[nH+]cc(O)c1, 938
H: C=Cc1cccnc1, C=Cc1ccc[nH+]c1, 939
vinyl: C=Cc1cncc(C=C)c1, C=Cc1c[nH+]cc(C=C)c1, 946
phenyl: C=Cc1cncc(-c2ccccc2)c1, C=Cc1c[nH+]cc(-c2ccccc2)c1, 954
acetamido: C=Cc1cncc(NC(C)=O)c1, C=Cc1c[nH+]cc(NC(C)=O)c1, 955
isopropyl: C=Cc1cncc(C(C)C)c1, C=Cc1c[nH+]cc(C(C)C)c1, 957
cyclopropyl: C=Cc1cncc(C2CC2)c1, C=Cc1c[nH+]cc(C2CC2)c1, 958
benzyl: C=Cc1cncc(Cc2ccccc2)c1, C=Cc1c[nH+]cc(Cc2ccccc2)c1, 960
aminomethyl: C=Cc1cncc(CN)c1, C=Cc1c[nH+]cc(CN)c1, 962
tert-butyl: C=Cc1cncc(C(C)(C)C)c1, C=Cc1c[nH+]cc(C(C)(C)C)c1, 962
dimethylamino: C=Cc1cncc(N(C)C)c1, C=Cc1c[nH+]cc(N(C)C)c1, 980